**Bird cut from magnesium oxide, Mg18O18, calculated**

Root-mean-square spreads of the atoms along three axes (Å): as cut 3.8 × 2.4 × 1.2, relaxed 2.6 × 1.9 × 1.4

Energy released: 36.2 eV, ±2%

As cut (Å):
Mg -6.26 -2.07 -0.02
O -6.26 0.03 -0.02
O -4.16 -2.11 0.03
O -4.18 -0.01 -2.09
Mg -4.15 0.02 -0.01
O -4.16 -0.02 2.10
O -2.10 -8.29 -0.02
Mg -2.09 -8.29 2.09
Mg -2.08 -6.23 0.01
O -2.06 -6.25 2.08
O -2.11 -4.14 0.02
Mg -2.08 -4.10 2.10
Mg -2.06 -2.09 0.01
Mg -2.07 -0.02 -2.06
O -2.07 -0.02 -0.00
Mg -2.04 -0.02 2.10
Mg -2.11 2.09 0.02
O -2.08 4.17 0.01
Mg -2.09 6.27 -0.00
O -2.10 8.35 0.01
Mg 0.04 -6.19 2.11
Mg -0.00 -4.14 0.04
O 0.00 -4.18 2.11
O -0.03 -2.03 0.03
O 0.01 0.01 -2.09
Mg 0.01 0.01 -0.05
O -0.02 0.01 2.13
O 0.01 2.10 -0.01
Mg -0.01 4.13 0.00
O -0.03 6.23 -0.02
Mg 2.07 -2.09 -0.04
Mg 2.08 -0.02 -2.07
O 2.05 0.01 -0.02
Mg 2.11 -0.00 2.08
Mg 4.18 -0.00 -0.02
O 4.15 -0.01 2.07

Relaxed (Å):
Mg -3.83 -1.51 1.57
O -3.56 -2.81 -0.04
O -1.79 -1.31 1.90
O -3.79 0.19 -2.46
Mg -3.64 -1.22 -1.19
O -3.96 0.04 0.43
O -3.79 -3.07 2.77
Mg -1.93 -2.86 3.12
Mg -3.44 -4.17 1.27
O -0.20 -3.26 3.85
O -1.48 -4.32 1.39
Mg 1.39 -2.66 3.01
Mg -1.58 -2.50 0.16
Mg -1.87 0.59 -2.40
O -1.66 -0.93 -0.99
Mg -1.96 0.47 0.43
Mg -4.13 1.40 -1.01
O -2.14 1.92 -0.92
Mg -2.59 3.75 -0.44
O -4.54 3.37 -0.82
Mg -0.05 -4.84 2.74
Mg 0.15 -4.65 0.22
O 1.41 -3.92 1.56
O 0.10 -3.07 -0.79
O -0.05 0.20 -2.97
Mg 1.47 0.57 0.64
O -0.32 1.15 1.34
O 1.52 2.09 -0.52
Mg -0.09 2.85 0.24
O -1.12 4.39 0.39
Mg 0.05 -1.37 -1.83
Mg 1.37 0.93 -1.98
O 1.67 -0.73 -0.84
Mg -0.29 -0.32 2.46
Mg 1.54 -2.26 0.33
O 1.44 -1.04 2.02

* * *

**Starfish cut from magnesium oxide, Mg14O14, heated, 1.5 ps at each temperature**

temperature (K),bonds left from before heating,pieces,outcome
300,98%,1,bends but holds
700,90%,1,bends but holds
1100,90%,1,bends but holds
1600,65%,1,loses its order and draws into a ball
2200,70%,1,rearranges

Relaxed (Å):
O (-3.09, 0.81, -1.14); O (-1.90, -2.08, 0.27); Mg (-2.92, -0.48, 0.27); O (-2.65, 0.86, 1.61); Mg (-2.85, 2.16, 0.21); O (-1.86, 3.73, 0.04); Mg (-1.54, 5.20, -1.01); O (0.25, 5.27, -1.01); Mg (-0.62, -2.04, -1.16); O (0.89, -2.08, 0.06); Mg (-0.44, -2.10, 1.50); O (-0.27, -0.32, -1.83); Mg (0.78, 0.01, -0.25); O (0.09, -0.70, 2.65); Mg (-1.60, 0.93, -2.27); O (0.34, 1.64, 0.80); Mg (-0.87, 0.88, 2.15); Mg (0.18, 3.52, -0.00); Mg (2.83, -1.86, 0.15); O (2.57, 0.02, 0.72); Mg (1.90, -0.16, 2.59); Mg (2.37, 1.97, 0.82); Mg (5.73, -3.87, -0.40); O (4.24, -2.96, -0.06); O (2.16, 3.64, 0.10); Mg (2.15, 5.31, -0.80); O (7.25, -4.89, -0.76); O (3.48, 6.55, -1.28)

* * *

**Starfish cut from silicon carbide, C7H20Si7, heated, 1.5 ps at each temperature**

temperature (K): 300, 700, 1100, 1600, 2200
bonds left from before heating: 100%, 100%, 100%, 100%, 100%
pieces: 1, 1, 1, 1, 1
outcome: holds its shape, holds its shape, holds its shape, holds its shape, holds its shape

Relaxed (Å):
Si -2.17 0.00 2.18
C -1.07 -1.07 1.11
C -1.07 1.07 3.25
Si 0.01 -2.18 2.17
Si 0.01 -0.01 -0.01
Si 0.01 0.01 4.35
Si 0.00 2.17 2.17
C 1.10 -3.24 1.08
C 1.10 -1.10 -1.07
C 1.07 -1.06 3.25
C 1.07 1.07 1.11
Si 2.19 -2.20 -0.02
Si 2.19 -0.01 2.17
C 3.24 -1.10 1.08
H -3.04 0.85 1.33
H -3.05 -0.84 3.03
H -1.70 -1.70 0.48
H -1.70 1.71 3.88
H -0.85 -3.04 3.03
H -0.85 0.84 -0.86
H 0.85 0.86 5.22
H -0.84 -0.84 5.23
H 0.84 3.05 3.02
H -0.85 3.04 1.33
H 0.47 -3.90 0.47
H 1.72 -3.89 1.71
H 0.47 -1.71 -1.72
H 1.72 -0.47 -1.71
H 1.70 -1.70 3.88
H 1.70 1.70 0.47
H 3.05 -3.06 -0.88
H 3.04 0.85 3.02
H 3.89 -1.72 1.71
H 3.90 -0.48 0.46